Enthalpies of isomers (calculated, gas phase, 298.15 K):

**C7H9NO3 (±0.9 kJ/mol)**

isomer	ΔH relative to the lowest isomer listed (kJ/mol)
C#CC/C(=N\CC(=O)O)OC	0.0
C#CC/C(=N/CC(=O)O)OC	13.3

**C11H15FN2O2S (±1.1 kJ/mol)**

isomer	ΔH relative to the lowest isomer listed (kJ/mol)
Fc1nnc(CC[C@@H]2C[C@H]3CCOC[C@H]3S2)o1	0.0
Fc1nnc(CC[C@@H]2C[C@@H]3CCOC[C@H]3S2)o1	0.9
Fc1nnc(CC[C@@H]2C[C@@H]3CCOC[C@@H]3S2)o1	15.1
Fc1nnc(CC[C@@H]2C[C@H]3CCOC[C@@H]3S2)o1	24.9

**C7H14N2O (±0.8 kJ/mol)**

isomer	ΔH relative to the lowest isomer listed (kJ/mol)
CC[C@@H]1NC(=O)[C@H]1N(C)C	0.0
CC[C@@H]1NC(=O)[C@@H]1N(C)C	6.2

**C13H16O3 (±1.1 kJ/mol)**

isomer	ΔH relative to the lowest isomer listed (kJ/mol)
CC#CC[C@@H](O)[C@@H](O)c1ccc(OC)cc1	0.0
CC#CC[C@@H](O)[C@H](O)c1ccc(OC)cc1	0.3

**C8H12FNO2 (±0.9 kJ/mol)**

isomer	ΔH relative to the lowest isomer listed (kJ/mol)
CC(=O)N[C@@H]1CCC(=O)[C@H](F)C1	0.0
CC(=O)N[C@@H]1CCC(=O)[C@@H](F)C1	4.8

**C5H10F2OSi (±1.7 kJ/mol)**

isomer	ΔH relative to the lowest isomer listed (kJ/mol)
FC(F)CO[SiH2]C1CC1	0.0
C=C(C)CO[SiH2]C(F)F	7.3
FC(F)[SiH2]OCC1CC1	45.5

**C9H11N (±1.9 kJ/mol)**

isomer	ΔH relative to the lowest isomer listed (kJ/mol)
CC(=N)Cc1ccccc1	0.0
C=C(C)c1ccc(N)cc1	10.4
NC/C=C/c1ccccc1	41.4
Nc1ccc(C2CC2)cc1	53.3
Cc1cccnc1C1CC1	58.5
C[C@H]1C=C[C@@H](CC#N)C=C1	79.8
C#C[C@@H]1CCCC[C@H]1C#N	145.2
C=C(C)/C=C/[C@@H]1C[C@@H]1C#N	170.3
C#Cn1cccc1C(C)C	200.6
CC#C/C=C/C=C/C=C/N	248.5
C=C(C)/C=C/C=N/C#CC	275.9
N#CCC1=C[C@@H]1C1CCC1	328.2

**C7H12N2S (±1.9 kJ/mol)**

isomer	ΔH relative to the lowest isomer listed (kJ/mol)
CC(C)(C)c1nc(S)c[nH]1	0.0
CN(C)c1cscc1CN	99.8
C#CNN[C@@]1(C)CCCS1	298.5